## Calculated enthalpies of isomers (gas phase, 298.15 K, ±1 kJ/mol)

### C8H17NOS

isomer: ΔH relative to the lowest isomer listed (kJ/mol)
CS[C@H]1CCC[C@@H](N(C)C)O1: 3
CS[C@H]1CCC[C@H](N(C)C)O1: 0

### C9H12O4

C=C/C=C(/COC)C(=O)CC(=O)O: 3
C=C/C=C(\COC)C(=O)CC(=O)O: 0

### C5H7FO4S

CS(=O)(=O)[C@H]1C(=O)OC[C@H]1F: 15
CS(=O)(=O)[C@H]1C(=O)OC[C@@H]1F: 0

### C10H10O2S

O=C(O)/C=C(\c1cccs1)C1CC1: 3
O=C(O)/C=C(/c1cccs1)C1CC1: 0

### C12H24Si

C[Si](C)(C)[C@H]1CC[C@H](C2CCC2)C1: 2
C[Si](C)(C)[C@H]1CC[C@@H](C2CCC2)C1: 0

### C8H17O4P

CC(C)(C)[C@H]1CO[C@@H](P(=O)(O)O)C1: 0
CC(C)(C)[C@H]1CO[C@H](P(=O)(O)O)C1: 0